Computed geometry and vibrations (gas phase, Å, at the energy minimum)

CP(C)C[P@](C)[C@]1(C)CC[C@@H](Oc2nncnc2C#N)C1, C14H22N4OP2

Harmonic vibrations (cm^-1): 17, 24, 28, 46, 48, 69, 89, 96, 110, 123, 155, 172, 185, 193, 202, 212, 229, 237, 243, 264, 274, 285, 304, 332, 338, 363, 378, 385, 387, 438, 484, 506, 537, 597, 619, 627, 652, 671, 692, 721, 729, 743, 753, 773, 796, 810, 814, 829, 851, 868, 876, 892, 902, 920, 935, 938, 945, 948, 967, 979, 1016, 1035, 1053, 1083, 1088, 1112, 1126, 1140, 1175, 1178, 1217, 1229, 1230, 1268, 1280, 1311, 1315, 1323, 1328, 1329, 1353, 1359, 1377, 1407, 1416, 1422, 1466, 1467, 1468, 1470, 1474, 1476, 1478, 1481, 1487, 1500, 1505, 1508, 1556, 1584, 2288, 3004, 3020, 3023, 3024, 3031, 3033, 3046, 3059, 3070, 3090, 3094, 3105, 3110, 3110, 3113, 3120, 3123, 3125, 3125, 3129, 3132, 3226
Zero-point energy: 915 kJ/mol
Entropy at 298.15 K (vibrations below 60 cm^-1 counted as 60): 670.0 J/(mol K)
Rotational constants (GHz): 0.637, 0.109, 0.104

43
CP(C)C[P@](C)[C@]1(C)CC[C@@H](Oc2nncnc2C#N)C1
C -3.4085 4.4001 -0.3895
P -2.5036 3.6530 1.0237
C -3.8624 2.6510 1.7423
C -1.6053 2.3233 0.1076
P -0.6539 1.2461 1.2631
C 0.7847 2.3454 1.5697
C 0.0646 -0.0296 0.1097
C 0.6796 0.5290 -1.1700
C -1.0592 -1.0517 -0.2244
C -0.7970 -2.2564 0.6786
C 0.7129 -2.3050 0.7624
O 1.1542 -2.7994 -0.5361
C 2.4321 -3.1101 -0.6782
N 3.2683 -3.0857 0.3435
N 4.5420 -3.4395 0.1339
C 4.9077 -3.7901 -1.0866
N 4.1260 -3.8203 -2.1800
C 2.8751 -3.4735 -1.9733
C 1.9555 -3.4526 -3.0800
N 1.1921 -3.4132 -3.9486
C 1.1098 -0.8457 0.9225
H -3.9416 3.6450 -0.9700
H -2.7082 4.9213 -1.0410
H -4.1256 5.1300 -0.0145
H -4.5865 3.3126 2.2165
H -4.3706 2.0561 0.9804
H -3.4587 1.9844 2.5027
H -0.9368 2.8029 -0.6127
H -2.3232 1.7093 -0.4459
H 0.4455 3.1872 2.1722
H 1.2226 2.7327 0.6494
H 1.5487 1.8115 2.1339
H 1.1109 -0.2862 -1.7555
H 1.4719 1.2486 -0.9626
H -0.0707 1.0153 -1.7932
H -0.9771 -1.3480 -1.2710
H -2.0598 -0.6429 -0.0770
H -1.2250 -3.1858 0.3084
H -1.1815 -2.0703 1.6827
H 1.1145 -2.9596 1.5309
H 5.9415 -4.0729 -1.2113
H 2.1318 -0.6556 0.5978
H 1.0631 -0.6109 1.9894

CP(C)C[P@](C)[C@@]1(C)CC[C@H](Oc2nncnc2C#N)C1, C14H22N4OP2

Harmonic vibrations (cm^-1): 24, 27, 30, 39, 60, 72, 99, 109, 111, 138, 144, 176, 187, 190, 193, 212, 217, 235, 252, 266, 270, 278, 308, 326, 336, 355, 379, 392, 409, 443, 479, 502, 514, 597, 625, 637, 659, 671, 691, 719, 728, 732, 752, 772, 801, 813, 817, 829, 845, 865, 877, 890, 899, 920, 931, 939, 948, 951, 967, 977, 1017, 1034, 1049, 1083, 1090, 1109, 1128, 1142, 1176, 1183, 1217, 1221, 1226, 1265, 1280, 1307, 1315, 1324, 1326, 1330, 1348, 1352, 1378, 1410, 1416, 1419, 1466, 1467, 1468, 1471, 1473, 1476, 1480, 1481, 1491, 1501, 1506, 1511, 1557, 1585, 2288, 3000, 3020, 3022, 3028, 3029, 3044, 3052, 3055, 3064, 3086, 3105, 3108, 3110, 3110, 3112, 3115, 3118, 3121, 3125, 3132, 3133, 3226
Zero-point energy: 915 kJ/mol
Entropy at 298.15 K (vibrations below 60 cm^-1 counted as 60): 668.1 J/(mol K)
Rotational constants (GHz): 0.595, 0.115, 0.103

43
CP(C)C[P@](C)[C@@]1(C)CC[C@H](Oc2nncnc2C#N)C1
C 5.0994 0.1866 -0.5151
P 4.1634 1.2814 0.6254
C 4.0853 2.7893 -0.4166
C 2.4641 0.6187 0.3156
P 1.1964 1.6012 1.2299
C 1.4936 0.9496 2.9211
C -0.3920 0.7374 0.7634
C -1.5199 1.4559 1.5098
C -0.6035 0.8541 -0.7745
C -0.4866 -0.5687 -1.3271
C -1.0088 -1.4309 -0.1922
O -2.4523 -1.2686 -0.0794
C -3.2215 -1.9278 -0.9310
N -2.7187 -2.7788 -1.8056
N -3.5601 -3.4296 -2.6189
C -4.8546 -3.1854 -2.5145
N -5.4425 -2.3259 -1.6639
C -4.6159 -1.6898 -0.8645
C -5.1352 -0.7361 0.0800
N -5.5115 0.0437 0.8473
C -0.4220 -0.7845 1.0481
H 5.1107 -0.8296 -0.1230
H 4.6643 0.1787 -1.5162
H 6.1308 0.5324 -0.5805
H 3.4068 3.5097 0.0370
H 5.0760 3.2391 -0.4729
H 3.7399 2.5627 -1.4275
H 2.2521 0.6673 -0.7571
H 2.4579 -0.4320 0.6227
H 1.4444 -0.1396 2.9683
H 0.7671 1.3718 3.6135
H 2.4866 1.2654 3.2385
H -1.5500 2.5109 1.2361
H -2.4825 1.0065 1.2621
H -1.3889 1.3913 2.5908
H -1.6035 1.2459 -0.9660
H 0.1005 1.5401 -1.2478
H 0.5583 -0.8390 -1.4925
H -1.0212 -0.7292 -2.2610
H -0.7929 -2.4911 -0.2967
H -5.4982 -3.7314 -3.1869
H 0.5811 -1.1933 1.1808
H -0.9964 -1.0283 1.9409